Calculated vibrations (isolated molecules, harmonic)

C(=N\c1nnsn1)/C1CCCC1, C7H10N4S:

Harmonic vibrations (cm^-1): 20, 33, 60, 86, 119, 201, 271, 306, 346, 427, 525, 555, 571, 604, 636, 728, 777, 786, 839, 860, 880, 894, 914, 940, 966, 1004, 1015, 1028, 1049, 1098, 1134, 1186, 1205, 1224, 1238, 1283, 1299, 1308, 1330, 1338, 1344, 1352, 1367, 1393, 1494, 1496, 1501, 1503, 1524, 1700, 3026, 3044, 3047, 3050, 3064, 3077, 3100, 3108, 3110, 3123
Zero-point energy: 458 kJ/mol
Entropy at 298.15 K (vibrations below 60 cm^-1 counted as 60): 440.8 J/(mol K)
Rotational constants (GHz): 3.341, 0.304, 0.292

C(=N/c1noc2ccccc12)/n1cccn1, C11H8N4O:

Harmonic vibrations (cm^-1): 11, 36, 73, 117, 160, 222, 232, 244, 370, 426, 429, 512, 563, 564, 576, 604, 638, 660, 683, 716, 763, 767, 774, 779, 853, 871, 873, 896, 914, 926, 933, 962, 973, 988, 997, 1024, 1062, 1102, 1113, 1148, 1169, 1226, 1252, 1267, 1301, 1363, 1375, 1387, 1431, 1440, 1473, 1477, 1520, 1546, 1577, 1651, 1660, 1748, 3191, 3197, 3202, 3214, 3223, 3256, 3277, 3309
Zero-point energy: 468 kJ/mol
Entropy at 298.15 K (vibrations below 60 cm^-1 counted as 60): 453.0 J/(mol K)
Rotational constants (GHz): 1.189, 0.320, 0.316

C(=N\c1scc2ccccc12)/C1CC1, C12H11NS:

Harmonic vibrations (cm^-1): 19, 72, 79, 110, 168, 198, 209, 300, 310, 381, 387, 441, 466, 478, 523, 565, 582, 632, 685, 703, 762, 767, 780, 835, 854, 867, 876, 884, 897, 949, 970, 973, 982, 991, 1006, 1055, 1080, 1119, 1133, 1166, 1182, 1186, 1206, 1210, 1232, 1270, 1340, 1381, 1390, 1424, 1460, 1474, 1485, 1512, 1554, 1561, 1662, 1681, 3002, 3147, 3151, 3180, 3190, 3200, 3202, 3214, 3236, 3246, 3249
Zero-point energy: 517 kJ/mol
Entropy at 298.15 K (vibrations below 60 cm^-1 counted as 60): 456.6 J/(mol K)
Rotational constants (GHz): 1.482, 0.320, 0.269